**Isomers (computed, isolated molecules, 298.15 K)**

C15H13NO2 (±1.2 kJ/mol):

isomer                                enthalpy above the lowest of these (kJ/mol)
O=[N+]([O-])c1cccc(/C=C/Cc2ccccc2)c1  0
O=[N+]([O-])c1cccc(/C=C\Cc2ccccc2)c1  8

C13H17NO2 (±1.1 kJ/mol):

isomer                                enthalpy above the lowest of these (kJ/mol)
CC(C)(C)C/C=C/c1cccc([N+](=O)[O-])c1  0
CC(C)(C)C/C=C\c1cccc([N+](=O)[O-])c1  9

C3H9BO3 (±1.4 kJ/mol):

isomer            enthalpy above the lowest of these (kJ/mol)
CCCOB(O)O         0
OCCCB(O)O         112
C[C@@H](CO)B(O)O  113
CCOCB(O)O         149

C13H14O3 (±1.1 kJ/mol):

isomer                                    enthalpy above the lowest of these (kJ/mol)
Cc1ccc(C(=O)/C=C/[C@@H](O)[C@@H]2CO2)cc1  0
Cc1ccc(C(=O)/C=C\[C@@H](O)[C@@H]2CO2)cc1  2
Cc1ccc(C(=O)/C=C/[C@@H](O)[C@H]2CO2)cc1   4
Cc1ccc(C(=O)/C=C\[C@@H](O)[C@H]2CO2)cc1   5

C9H12O3 (±0.9 kJ/mol):

isomer                                       enthalpy above the lowest of these (kJ/mol)
COC(=O)[C@@H]1[C@H]2[C@H](CC(C)=O)[C@@H]12   0
COC(=O)[C@@H]1[C@H]2[C@@H](CC(C)=O)[C@@H]12  4

C6H9Br (±0.7 kJ/mol):

isomer                 enthalpy above the lowest of these (kJ/mol)
C=C[C@@H]1CC[C@H]1Br   0
C=C[C@@H]1CC[C@@H]1Br  7

C5H4F4O2 (±2 kJ/mol):

isomer                        enthalpy above the lowest of these (kJ/mol)
O=C(CF)C(=O)CC(F)(F)F         0
O=C(/C=C/[C@@H](O)F)C(F)(F)F  25

C7H9F2NO2 (±0.9 kJ/mol):

isomer                   enthalpy above the lowest of these (kJ/mol)
CC(=O)NCC(=O)/C=C/C(F)F  0
CC(=O)NCC(=O)/C=C\C(F)F  7